Conformers of C=C(C)[C@H]1N[C@@H]1[C@H]1CO1 (calculated, gas phase, atoms numbered as in the SMILES, hydrogens last, ±0.1 kcal/mol)

conformer: shape | relative energy (kcal/mol)
- 1: C1-C2-C4-N5 8°; N5-C6-C7-C8 -116° | 0.00
- 2: C1-C2-C4-N5 -109°; N5-C6-C7-C8 -117° | 1.05
- 3: C1-C2-C4-N5 10°; N5-C6-C7-C8 116° | 1.15
- 4: C1-C2-C4-N5 -101°; N5-C6-C7-C8 118° | 1.82
- 5: C1-C2-C4-N5 -111°; N5-C6-C7-C8 112° | 2.35